Conformers, calculated (isolated molecules, atoms numbered as in the SMILES, hydrogens last, ±0.1 kcal/mol)

CO/C(C)=N\CCC#N:

conformer,shape,relative energy (kcal/mol)
1,C1-O2-C3-C4 27°; C3-N5-C6-C7 97°; N5-C6-C7-C8 -62°,0.00
2,C1-O2-C3-C4 0°; C3-N5-C6-C7 180°; N5-C6-C7-C8 -179°,0.61
3,C1-O2-C3-C4 -8°; C3-N5-C6-C7 -159°; N5-C6-C7-C8 65°,1.09
4,C1-O2-C3-C4 -1°; C3-N5-C6-C7 -171°; N5-C6-C7-C8 65°,1.11
5,C1-O2-C3-C4 -6°; C3-N5-C6-C7 85°; N5-C6-C7-C8 177°,1.35

CO/C(C)=N/CCN:

conformer,shape,relative energy (kcal/mol)
1,C1-O2-C3-C4 179°; C3-N5-C6-C7 -174°; N5-C6-C7-N8 63°; C6-C7-N8-H19 -60°,0.00
2,C1-O2-C3-C4 -180°; C3-N5-C6-C7 178°; N5-C6-C7-N8 59°; C6-C7-N8-H19 64°,0.21
3,C1-O2-C3-C4 -180°; C3-N5-C6-C7 177°; N5-C6-C7-N8 180°; C6-C7-N8-H19 -69°,1.41
4,C1-O2-C3-C4 180°; C3-N5-C6-C7 -179°; N5-C6-C7-N8 180°; C6-C7-N8-H19 59°,1.46

CO/C(C)=N\CCN:

conformer,shape,relative energy (kcal/mol)
1,C1-O2-C3-C4 4°; C3-N5-C6-C7 179°; N5-C6-C7-N8 -62°; C6-C7-N8-H19 59°,0.00
2,C1-O2-C3-C4 0°; C3-N5-C6-C7 178°; N5-C6-C7-N8 59°; C6-C7-N8-H19 -52°,0.11
3,C1-O2-C3-C4 -4°; C3-N5-C6-C7 107°; N5-C6-C7-N8 -63°; C6-C7-N8-H19 -55°,0.94
4,C1-O2-C3-C4 0°; C3-N5-C6-C7 179°; N5-C6-C7-N8 180°; C6-C7-N8-H19 58°,1.38

CO/C(C)=N/CCc1ccccc1:

conformer,shape,relative energy (kcal/mol)
1,C1-O2-C3-C4 179°; C3-N5-C6-C7 -104°; N5-C6-C7-C8 68°; C6-C7-C8-C9 87°,0.00
2,C1-O2-C3-C4 -177°; C3-N5-C6-C7 159°; N5-C6-C7-C8 -65°; C6-C7-C8-C9 91°,1.57
3,C1-O2-C3-C4 180°; C3-N5-C6-C7 -179°; N5-C6-C7-C8 -180°; C6-C7-C8-C9 89°,1.75
4,C1-O2-C3-C4 179°; C3-N5-C6-C7 100°; N5-C6-C7-C8 179°; C6-C7-C8-C9 -86°,1.78

CO/C(C)=N/CO:

conformer,shape,relative energy (kcal/mol)
1,C1-O2-C3-C4 -179°; C3-N5-C6-O7 167°; N5-C6-O7-H16 33°,0.00
2,C1-O2-C3-C4 177°; C3-N5-C6-O7 -62°; N5-C6-O7-H16 -153°,2.17
3,C1-O2-C3-C4 180°; C3-N5-C6-O7 -178°; N5-C6-O7-H16 -177°,3.10

CO/C(C)=N/COC(C)=O:

conformer,shape,relative energy (kcal/mol)
1,C1-O2-C3-C4 178°; C3-N5-C6-O7 -126°; N5-C6-O7-C8 79°; C6-O7-C8-C9 -175°,0.00
2,C1-O2-C3-C4 -178°; C3-N5-C6-O7 66°; N5-C6-O7-C8 178°; C6-O7-C8-C9 -178°,1.77
3,C1-O2-C3-C4 -180°; C3-N5-C6-O7 180°; N5-C6-O7-C8 180°; C6-O7-C8-C9 -180°,1.78
4,C1-O2-C3-C4 -178°; C3-N5-C6-O7 65°; N5-C6-O7-C8 176°; C6-O7-C8-C9 179°,1.86